# Reaction enthalpies from bond strengths, calculated (gas phase, 298.15 K, bond dissociation enthalpies in kJ/mol, ±2 kJ/mol)

CCC(=O)C=CC(O)C=O + chlorine, ClCl → O=CC(O)C=CC(=O)Cl + chloroethane, CCCl; broken C-C in CCC(=O)C=CC(O)C=O 354.6, Cl-Cl in chlorine, ClCl 242.0; formed C-Cl in O=CC(O)C=CC(=O)Cl 350.7, C-Cl in chloroethane, CCCl 354.2; ΔH 596.6 - 704.9 = -108.3 kJ/mol

CN(C)C(=O)C=CCO + hydrogen sulfide, S → methanethiol, CS + CNC(=O)C=CCO; broken C-N in CN(C)C(=O)C=CCO 372.1, S-H in hydrogen sulfide, S 380.5; formed C-S in methanethiol, CS 311.1, N-H in CNC(=O)C=CCO 452.2; ΔH 752.6 - 763.3 = -10.7 kJ/mol